# Bond dissociation enthalpy by substituent (calculated, gas phase, 298.15 K, machine-learned potential, ±2 kJ/mol)

substituent	molecule	product	bond dissociation enthalpy (kJ/mol)
cyclobutyl	SCOCOCC1CCC1	[CH2]OCS + [O]CC1CCC1	370.2
mercapto	SCOCOCS	[O]CS + [CH2]OCS	373.1
H	COCOCS	C[O] + [CH2]OCS	375.0
vinyl	C=CCOCOCS	C=CC[O] + [CH2]OCS	375.8
difluoromethyl	FC(F)COCOCS	[O]CC(F)F + [CH2]OCS	377.4
2-oxopropyl	CC(=O)CCOCOCS	CC(=O)CC[O] + [CH2]OCS	382.2

substituent	molecule	product	bond dissociation enthalpy (kJ/mol)
dimethylamino	CN(C)c1cccc(CCCc2ccccc2)c1	CN(C)c1c[c]cc(CCCc2ccccc2)c1 + [H]	468.4
amino	Nc1cccc(CCCc2ccccc2)c1	Nc1c[c]cc(CCCc2ccccc2)c1 + [H]	469.5
ethyl	CCc1cccc(CCCc2ccccc2)c1	CCc1c[c]cc(CCCc2ccccc2)c1 + [H]	469.5
isopropyl	CC(C)c1cccc(CCCc2ccccc2)c1	CC(C)c1c[c]cc(CCCc2ccccc2)c1 + [H]	469.5
methyl	Cc1cccc(CCCc2ccccc2)c1	Cc1c[c]cc(CCCc2ccccc2)c1 + [H]	469.7
aminomethyl	NCc1cccc(CCCc2ccccc2)c1	NCc1c[c]cc(CCCc2ccccc2)c1 + [H]	469.7
hydroxymethyl	OCc1cccc(CCCc2ccccc2)c1	OCc1c[c]cc(CCCc2ccccc2)c1 + [H]	469.8
H	c1ccc(CCCc2ccccc2)cc1	[c]1cccc(CCCc2ccccc2)c1 + [H]	470.1
methylthio	CSc1cccc(CCCc2ccccc2)c1	CSc1c[c]cc(CCCc2ccccc2)c1 + [H]	470.1
vinyl	C=Cc1cccc(CCCc2ccccc2)c1	C=Cc1c[c]cc(CCCc2ccccc2)c1 + [H]	470.4
mercapto	Sc1cccc(CCCc2ccccc2)c1	Sc1c[c]cc(CCCc2ccccc2)c1 + [H]	470.4
hydroxy	Oc1cccc(CCCc2ccccc2)c1	Oc1c[c]cc(CCCc2ccccc2)c1 + [H]	470.6
acetyl	CC(=O)c1cccc(CCCc2ccccc2)c1	CC(=O)c1c[c]cc(CCCc2ccccc2)c1 + [H]	470.6
bromo	Brc1cccc(CCCc2ccccc2)c1	Brc1c[c]cc(CCCc2ccccc2)c1 + [H]	470.8
carbamoyl	NC(=O)c1cccc(CCCc2ccccc2)c1	NC(=O)c1c[c]cc(CCCc2ccccc2)c1 + [H]	471.0
chloro	Clc1cccc(CCCc2ccccc2)c1	Clc1c[c]cc(CCCc2ccccc2)c1 + [H]	471.2
ethynyl	C#Cc1cccc(CCCc2ccccc2)c1	C#Cc1c[c]cc(CCCc2ccccc2)c1 + [H]	471.3
fluoro	Fc1cccc(CCCc2ccccc2)c1	Fc1c[c]cc(CCCc2ccccc2)c1 + [H]	471.6
formyl	O=Cc1cccc(CCCc2ccccc2)c1	O=Cc1c[c]cc(CCCc2ccccc2)c1 + [H]	471.9
cyano	N#Cc1cccc(CCCc2ccccc2)c1	N#Cc1c[c]cc(CCCc2ccccc2)c1 + [H]	473.2

substituent	molecule	product	bond dissociation enthalpy (kJ/mol)
acetyl	CC(=O)C1CCN(F)C(=O)C1	CC(=O)C1C[CH]N(F)C(=O)C1 + [H]	395.5
phenyl	O=C1CC(c2ccccc2)CCN1F	O=C1CC(c2ccccc2)C[CH]N1F + [H]	395.7
H	O=C1CCCCN1F	O=C1CCC[CH]N1F + [H]	395.9
methylthio	CSC1CCN(F)C(=O)C1	CSC1C[CH]N(F)C(=O)C1 + [H]	396.0
isopropyl	CC(C)C1CCN(F)C(=O)C1	CC(C)C1C[CH]N(F)C(=O)C1 + [H]	396.0
tert-butyl	CC(C)(C)C1CCN(F)C(=O)C1	CC(C)(C)C1C[CH]N(F)C(=O)C1 + [H]	396.1
ethyl	CCC1CCN(F)C(=O)C1	CCC1C[CH]N(F)C(=O)C1 + [H]	396.1
cyano	N#CC1CCN(F)C(=O)C1	N#CC1C[CH]N(F)C(=O)C1 + [H]	396.2
mercapto	O=C1CC(S)CCN1F	O=C1CC(S)C[CH]N1F + [H]	396.2
dimethylamino	CN(C)C1CCN(F)C(=O)C1	CN(C)C1C[CH]N(F)C(=O)C1 + [H]	396.3
carboxy	O=C(O)C1CCN(F)C(=O)C1	O=C(O)C1C[CH]N(F)C(=O)C1 + [H]	396.3
hydroxymethyl	O=C1CC(CO)CCN1F	O=C1CC(CO)C[CH]N1F + [H]	396.4
methylsulfonyl	CS(=O)(=O)C1CCN(F)C(=O)C1	CS(=O)(=O)C1C[CH]N(F)C(=O)C1 + [H]	397.1
benzyl	O=C1CC(Cc2ccccc2)CCN1F	O=C1CC(Cc2ccccc2)C[CH]N1F + [H]	397.4
acetoxy	CC(=O)OC1CCN(F)C(=O)C1	CC(=O)OC1C[CH]N(F)C(=O)C1 + [H]	398.2
bromo	O=C1CC(Br)CCN1F	O=C1CC(Br)C[CH]N1F + [H]	398.2
nitro	O=C1CC([N+](=O)[O-])CCN1F	O=C1CC([N+](=O)[O-])C[CH]N1F + [H]	398.2
chloro	O=C1CC(Cl)CCN1F	O=C1CC(Cl)C[CH]N1F + [H]	398.3
methoxy	COC1CCN(F)C(=O)C1	COC1C[CH]N(F)C(=O)C1 + [H]	399.5
hydroxy	O=C1CC(O)CCN1F	O=C1CC(O)C[CH]N1F + [H]	400.4